A relaxed molecule, calculated positions (Å). Atoms in the order of the SMILES, hydrogens last

| atom | x (Å) | y (Å) | z (Å) |
| --- | --- | --- | --- |
| C1 | 0.763 | -4.441 | -0.235 |
| C2 | 1.122 | -3.022 | 0.084 |
| O3 | 2.122 | -2.694 | 0.681 |
| C4 | 0.132 | -1.948 | -0.396 |
| O5 | -0.881 | -2.304 | -0.967 |
| C6 | 0.490 | -0.544 | -0.124 |
| C7 | -0.310 | 0.436 | -0.552 |
| C8 | -0.053 | 1.886 | -0.340 |
| O9 | 1.165 | 2.080 | 0.332 |
| C10 | -1.190 | 2.536 | 0.447 |
| N11 | -0.832 | 3.931 | 0.696 |
| H12 | 1.541 | -5.100 | 0.133 |
| H13 | -0.197 | -4.688 | 0.217 |
| H14 | 0.636 | -4.556 | -1.311 |
| H15 | 1.406 | -0.339 | 0.408 |
| H16 | -1.213 | 0.175 | -1.094 |
| H17 | -0.017 | 2.366 | -1.332 |
| H18 | 1.108 | 2.974 | 0.694 |
| H19 | -2.133 | 2.405 | -0.091 |
| H20 | -1.271 | 2.027 | 1.407 |
| H21 | -1.371 | 4.314 | 1.458 |
| H22 | -1.016 | 4.501 | -0.117 |

Bonds of each atom but hydrogen, with their lengths:
C1: C2 1.498, H12 1.084, H13 1.089, H14 1.090
C2: C1 1.498, O3 1.210, C4 1.538
O3: C2 1.210
C4: C2 1.538, O5 1.216, C6 1.474
O5: C4 1.216
C6: C4 1.474, C7 1.336, H15 1.079
C7: C6 1.336, C8 1.488, H16 1.085
C8: C7 1.488, O9 1.405, C10 1.528, H17 1.103
O9: C8 1.405, H18 0.966
C10: C8 1.528, N11 1.462, H19 1.094, H20 1.090
N11: C10 1.462, H21 1.009, H22 1.010

Double bonds: C2=O3, C4=O5, C6=C7

SMILES: CC(=O)C(=O)/C=C/[C@H](O)CN